Heats of reaction (calculated, isolated molecules, 298.15 K, ±0.03 eV)

{"reaction": "CCc1cc(Br)nc(S(C)(=O)=O)c1 + chlorine, ClCl ⇌ CCc1cc(Br)nc(S(C)(=O)=O)c1Cl + hydrogen chloride, Cl", "type": "chlorination of the aromatic ring", "delta_h_ev": -1.049, "gibbs_energy_of_reaction_ev": -1.006}
{"reaction": "CCc1cc(Br)nc(S(C)(=O)=O)c1 + chlorine, ClCl ⇌ CC(Cl)c1cc(Br)nc(S(C)(=O)=O)c1 + hydrogen chloride, Cl", "type": "chlorination of a saturated carbon", "delta_h_ev": -1.226, "gibbs_energy_of_reaction_ev": -1.186}
{"reaction": "CCc1cc(Br)nc(S(C)(=O)=O)c1 + hydrogen chloride, Cl ⇌ CCc1cc(Cl)nc(S(C)(=O)=O)c1 + hydrogen bromide, Br", "type": "exchange of bromine for chlorine", "delta_h_ev": 0.026, "gibbs_energy_of_reaction_ev": 0.025}
{"reaction": "CCc1cc(Br)nc(S(C)(=O)=O)c1 + nitric acid, O[N+](=O)[O-] ⇌ CCc1cc(Br)nc(S(C)(=O)=O)c1[N+](=O)[O-] + water, O", "type": "nitration of the aromatic ring with nitric acid", "delta_h_ev": -0.789, "gibbs_energy_of_reaction_ev": -0.701}